# Effects of one substituent, computed (isolated molecules, 298.15 K, ±0.5 kcal/mol)

## Bond dissociation enthalpy

substituent: molecule, product, bond dissociation enthalpy (kcal/mol)
mercapto: Sc1cccc(C2CC2)c1, Sc1[c]ccc(C2CC2)c1 + [H], 113.3
ethynyl: C#Cc1cccc(C2CC2)c1, C#Cc1[c]ccc(C2CC2)c1 + [H], 114.3
fluoro: Fc1cccc(C2CC2)c1, Fc1[c]ccc(C2CC2)c1 + [H], 115.6
isopropyl: CC(C)c1cccc(C2CC2)c1, CC(C)c1[c]ccc(C2CC2)c1 + [H], 112.4
trifluoromethyl: FC(F)(F)c1cccc(C2CC2)c1, FC(F)(F)c1[c]ccc(C2CC2)c1 + [H], 114.6
methyl: Cc1cccc(C2CC2)c1, Cc1[c]ccc(C2CC2)c1 + [H], 112.9
nitro: O=[N+]([O-])c1cccc(C2CC2)c1, O=[N+]([O-])c1[c]ccc(C2CC2)c1 + [H], 115.9
cyano: N#Cc1cccc(C2CC2)c1, N#Cc1[c]ccc(C2CC2)c1 + [H], 114.9
acetoxy: CC(=O)Oc1cccc(C2CC2)c1, CC(=O)Oc1[c]ccc(C2CC2)c1 + [H], 114.3
phenyl: c1ccc(-c2cccc(C3CC3)c2)cc1, [c]1ccc(C2CC2)cc1-c1ccccc1 + [H], 113.0
methylsulfonyl: CS(=O)(=O)c1cccc(C2CC2)c1, CS(=O)(=O)c1[c]ccc(C2CC2)c1 + [H], 114.8
carbamoyl: NC(=O)c1cccc(C2CC2)c1, NC(=O)c1[c]ccc(C2CC2)c1 + [H], 111.2

substituent: molecule, product, bond dissociation enthalpy (kcal/mol)
fluoro: CN(C)c1cccc(NCF)c1, CN(C)c1cc[c]c(NCF)c1 + [H], 114.2
tert-butyl: CN(C)c1cccc(NCC(C)(C)C)c1, CN(C)c1cc[c]c(NCC(C)(C)C)c1 + [H], 113.5
H: CNc1cccc(N(C)C)c1, CNc1[c]ccc(N(C)C)c1 + [H], 113.8
carboxy: CN(C)c1cccc(NCC(=O)O)c1, CN(C)c1cc[c]c(NCC(=O)O)c1 + [H], 113.6
formyl: CN(C)c1cccc(NCC=O)c1, CN(C)c1cc[c]c(NCC=O)c1 + [H], 113.8
aminomethyl: CN(C)c1cccc(NCCN)c1, CN(C)c1cc[c]c(NCCN)c1 + [H], 113.6
mercapto: CN(C)c1cccc(NCS)c1, CN(C)c1cc[c]c(NCS)c1 + [H], 113.3
ethynyl: C#CCNc1cccc(N(C)C)c1, C#CCNc1[c]ccc(N(C)C)c1 + [H], 113.9
bromo: CN(C)c1cccc(NCBr)c1, CN(C)c1cc[c]c(NCBr)c1 + [H], 114.5
cyclopropyl: CN(C)c1cccc(NCC2CC2)c1, CN(C)c1cc[c]c(NCC2CC2)c1 + [H], 113.7
methylsulfonyl: CN(C)c1cccc(NCS(C)(=O)=O)c1, CN(C)c1cc[c]c(NCS(C)(=O)=O)c1 + [H], 113.4
dimethylamino: CN(C)CNc1cccc(N(C)C)c1, CN(C)CNc1[c]ccc(N(C)C)c1 + [H], 113.5

## Proton affinity

substituent: molecule, product, proton affinity (kcal/mol)
cyclopropyl: CC(C)c1cccc(C2CC2)n1, CC(C)c1cccc(C2CC2)[nH+]1, 233.0
carbamoyl: CC(C)c1cccc(C(N)=O)n1, CC(C)c1cccc(C(N)=O)[nH+]1, 226.0
nitro: CC(C)c1cccc([N+](=O)[O-])n1, CC(C)c1cccc([N+](=O)[O-])[nH+]1, 215.1
isopropyl: CC(C)c1cccc(C(C)C)n1, CC(C)c1cccc(C(C)C)[nH+]1, 232.9
ethynyl: C#Cc1cccc(C(C)C)n1, C#Cc1cccc(C(C)C)[nH+]1, 228.1
trifluoromethyl: CC(C)c1cccc(C(F)(F)F)n1, CC(C)c1cccc(C(F)(F)F)[nH+]1, 218.0
tert-butyl: CC(C)c1cccc(C(C)(C)C)n1, CC(C)c1cccc(C(C)(C)C)[nH+]1, 234.0
carboxy: CC(C)c1cccc(C(=O)O)n1, CC(C)c1cccc(C(=O)O)[nH+]1, 224.3
H: 2-isopropylpyridine (CC(C)c1ccccn1), CC(C)c1cccc[nH+]1, 228.0
chloro: CC(C)c1cccc(Cl)n1, CC(C)c1cccc(Cl)[nH+]1, 221.3
mercapto: CC(C)c1cccc(S)n1, CC(C)c1cccc(S)[nH+]1, 225.2
cyano: CC(C)c1cccc(C#N)n1, CC(C)c1cccc(C#N)[nH+]1, 214.9